Calculated tautomers (isolated molecules, 298.15 K, from a machine-learned potential, ±0.5 kcal/mol)

tautomer A           tautomer B           ΔH (A to B) (kcal/mol)  ΔG (A to B) (kcal/mol)  B at equilibrium (%)
C#CCC(=O)N(C)CC1CC1  C#CC=C(O)N(C)CC1CC1  13.6                    14.0                    <1